Geometry, computed (gas phase, Å, at the energy minimum):

30
C14H13NO2
H -1.448 -1.882 3.498
H -2.820 -2.209 -2.423
C -0.473 1.648 0.599
O -0.853 -1.602 -2.157
C 0.237 1.541 -0.725
H -2.008 -2.877 -0.998
H -2.091 -0.110 1.901
C -0.082 0.538 1.550
N 1.716 1.359 -3.132
O -2.086 -0.308 -0.805
C 0.753 0.488 -2.831
H -0.211 2.610 1.043
C 1.262 0.314 1.856
C -0.685 -1.268 3.040
C 1.247 2.444 -1.043
H 2.674 -0.853 2.968
H 2.025 0.925 1.392
C 1.947 2.319 -2.236
H 0.939 -2.268 4.028
C -1.879 -2.593 -2.039
C -1.050 -0.265 2.148
C 0.655 -1.486 3.339
C -1.093 -0.474 -1.472
H -1.549 1.628 0.448
H 1.490 3.245 -0.358
H -1.537 -3.435 -2.628
C -0.011 0.529 -1.664
H 2.734 3.021 -2.482
H 0.566 -0.289 -3.559
C 1.630 -0.691 2.742

Structure: COC(=O)c1cnccc1Cc1ccccc1

25
C9H12N2O2
H -2.298 0.040 1.277
H 2.963 -2.407 -1.696
C 0.146 1.537 0.322
C 1.900 0.582 -1.117
H -2.875 -1.107 0.041
C 2.319 -1.623 -1.316
C 1.184 -1.966 -0.611
H 0.126 4.680 -0.343
N -0.856 -1.287 0.480
H -1.904 0.284 -0.426
C -1.105 -2.660 0.861
C -2.046 -0.467 0.347
H -1.177 3.813 0.516
H 0.951 -3.010 -0.474
C -0.109 3.856 0.320
O 0.320 2.678 -0.370
H -0.230 -3.085 1.346
N 2.692 -0.369 -1.602
H -1.380 -3.290 0.008
H 2.211 1.602 -1.298
H 0.421 3.956 1.263
C 0.315 -0.963 -0.140
O -0.384 1.509 1.408
H -1.924 -2.672 1.575
C 0.737 0.370 -0.371

Structure: COC(=O)c1cnccc1N(C)C